Calculated conformers (isolated molecules, atoms numbered as in the SMILES, hydrogens last, from a machine-learned potential, ±0.4 kJ/mol):

CC(=O)CN(C)/C=C/N(C)C

| conformer | shape | energy above the lowest (kJ/mol) |
| --- | --- | --- |
| 1 | C1-C2-C4-N5 -36°; C2-C4-N5-C6 158°; C4-N5-C7-C8 1°; C7-C8-N9-C10 -137° | 0.00 |
| 2 | C1-C2-C4-N5 -57°; C2-C4-N5-C6 -58°; C4-N5-C7-C8 -143°; C7-C8-N9-C10 3° | 6.01 |
| 3 | C1-C2-C4-N5 -60°; C2-C4-N5-C6 -57°; C4-N5-C7-C8 -141°; C7-C8-N9-C10 4° | 6.13 |
| 4 | C1-C2-C4-N5 -41°; C2-C4-N5-C6 160°; C4-N5-C7-C8 -137°; C7-C8-N9-C10 4° | 6.54 |
| 5 | C1-C2-C4-N5 174°; C2-C4-N5-C6 68°; C4-N5-C7-C8 148°; C7-C8-N9-C10 8° | 7.94 |

CC(=O)CN(C)/C=C\N(C)C

| conformer | shape | energy above the lowest (kJ/mol) |
| --- | --- | --- |
| 1 | C1-C2-C4-N5 25°; C2-C4-N5-C6 -147°; C4-N5-C7-C8 -23°; C7-C8-N9-C10 -129° | 0.00 |
| 2 | C1-C2-C4-N5 175°; C2-C4-N5-C6 71°; C4-N5-C7-C8 -49°; C7-C8-N9-C10 -62° | 0.31 |
| 3 | C1-C2-C4-N5 37°; C2-C4-N5-C6 -163°; C4-N5-C7-C8 -171°; C7-C8-N9-C10 -178° | 1.52 |
| 4 | C1-C2-C4-N5 -47°; C2-C4-N5-C6 -66°; C4-N5-C7-C8 -54°; C7-C8-N9-C10 173° | 3.11 |
| 5 | C1-C2-C4-N5 78°; C2-C4-N5-C6 62°; C4-N5-C7-C8 -38°; C7-C8-N9-C10 166° | 4.60 |

COC(=O)CN[C@H]1CC[C@H]2CCO[C@H]21

| conformer | shape | energy above the lowest (kJ/mol) |
| --- | --- | --- |
| 1 | C1-O2-C3-O4 -2°; O2-C3-C5-N6 157°; C3-C5-N6-C7 -79°; C5-N6-C7-C8 58° | 0.00 |
| 2 | C1-O2-C3-O4 -2°; O2-C3-C5-N6 -42°; C3-C5-N6-C7 -70°; C5-N6-C7-C8 60° | 2.38 |
| 3 | C1-O2-C3-O4 -1°; O2-C3-C5-N6 158°; C3-C5-N6-C7 171°; C5-N6-C7-C8 178° | 3.18 |
| 4 | C1-O2-C3-O4 3°; O2-C3-C5-N6 166°; C3-C5-N6-C7 -82°; C5-N6-C7-C8 -73° | 4.59 |
| 5 | C1-O2-C3-O4 1°; O2-C3-C5-N6 -157°; C3-C5-N6-C7 -170°; C5-N6-C7-C8 58° | 5.39 |